## Bonds broken and formed (calculated, isolated molecules, 298.15 K, bond dissociation enthalpies in kJ/mol, from a machine-learned potential, ±2 kJ/mol)

O=CN(COc1ccccc1)CC1CC1 + [H][H] (hydrogen) -> O=CN(CO)CC1CC1 + c1ccccc1 (benzene)
Broken: O-C in O=CN(COc1ccccc1)CC1CC1 428, H-H in [H][H] (hydrogen) 435
Formed: O-H in O=CN(CO)CC1CC1 449, C-H in c1ccccc1 (benzene) 471
ΔH = 863 - 920 = -57 kJ/mol

O=CN(CS)CBr + N (ammonia) -> NC=O (formamide) + SCNCBr
Broken: C-N in O=CN(CS)CBr 390, N-H in N (ammonia) 449
Formed: C-N in NC=O (formamide) 416, N-H in SCNCBr 413
ΔH = 839 - 829 = 10 kJ/mol

O=CN(CS)CCCl + N (ammonia) -> NCN(C=O)CCCl + S (hydrogen sulfide)
Broken: C-S in O=CN(CS)CCCl 287, N-H in N (ammonia) 449
Formed: C-N in NCN(C=O)CCCl 345, S-H in S (hydrogen sulfide) 380
ΔH = 736 - 725 = 11 kJ/mol

O=CN(CS)Cc1ccc(C(F)(F)F)cc1 + C (methane) -> CN(C=O)CS + Cc1ccc(C(F)(F)F)cc1
Broken: N-C in O=CN(CS)Cc1ccc(C(F)(F)F)cc1 340, C-H in C (methane) 438
Formed: N-C in CN(C=O)CS 388, C-H in Cc1ccc(C(F)(F)F)cc1 376
ΔH = 778 - 764 = 14 kJ/mol